**Computed conformers of C=CCC(=O)CCCO (isolated molecules, atoms numbered as in the SMILES, hydrogens last, machine-learned potential, ±0.4 kJ/mol)**

conformer	shape	energy above the lowest (kJ/mol)
1	C1-C2-C3-C4 -118°; C2-C3-C4-O5 -98°; C3-C4-C6-C7 -167°; C4-C6-C7-C8 80°; C6-C7-C8-O9 -51°; hydrogen bond O9-H···O5 2.19 Å	0.0
2	C1-C2-C3-C4 -8°; C2-C3-C4-O5 99°; C3-C4-C6-C7 174°; C4-C6-C7-C8 -81°; C6-C7-C8-O9 53°; hydrogen bond O9-H···O5 2.13 Å	0.2
3	C1-C2-C3-C4 128°; C2-C3-C4-O5 0°; C3-C4-C6-C7 -94°; C4-C6-C7-C8 -51°; C6-C7-C8-O9 -50°; hydrogen bond O9-H···O5 2.13 Å	2.4
4	C1-C2-C3-C4 -128°; C2-C3-C4-O5 -18°; C3-C4-C6-C7 167°; C4-C6-C7-C8 -69°; C6-C7-C8-O9 -59°	3.2
5	C1-C2-C3-C4 129°; C2-C3-C4-O5 16°; C3-C4-C6-C7 178°; C4-C6-C7-C8 68°; C6-C7-C8-O9 -87°; hydrogen bond O9-H···O5 1.88 Å	3.9